Electron affinities of radicals (computed, isolated molecules, 298.15 K, machine-learned potential, ±0.5 kcal/mol)

radical: anion, electron affinity (kcal/mol)
BrC1CC[N]CC1: BrC1CC[N-]CC1, 28.2
[C]#CC1CCN(F)CC1: [C-]#CC1CCN(F)CC1, 74.1
[C]#CC1CCN(S)CC1: [C-]#CC1CCN(S)CC1, 72.7
C#CC1CCN([S])CC1: C#CC1CCN([S-])CC1, 33.7
[C]#CN1CCC(N)CC1: [C-]#CN1CCC(N)CC1, 46.5
C#CN1CCC([NH])CC1: C#CN1CCC([NH-])CC1, 25.9
[C]#CN1CCC(O)CC1: [C-]#CN1CCC(O)CC1, 47.0
C#CN1CCC([O])CC1: C#CN1CCC([O-])CC1, 53.3
[C]#CN1CCC(S)CC1: [C-]#CN1CCC(S)CC1, 49.6
C#CN1CCC([S])CC1: C#CN1CCC([S-])CC1, 55.0
[C]#CN1CCCCC1: [C-]#CN1CCCCC1, 44.3
C1CC(C2CC2)CC[N]1: C1CC(C2CC2)CC[N-]1, 19.2
C=CC1CCN([NH])CC1: C=CC1CCN([NH-])CC1, 5.0